# Conformers (calculated, isolated molecules, atoms numbered as in the SMILES, hydrogens last, from a machine-learned potential, ±0.1 kcal/mol)

## O=[N+]([O-])c1ccc(/C=C\Cc2ccco2)cc1

{"conformer": "1", "shape": "O1-N2-C4-C5 0°; C6-C7-C8-C9 -143°; C8-C9-C10-C11 -102°; C9-C10-C11-C12 12°", "delta_e_kcal_per_mol": 0.00}
{"conformer": "2", "shape": "O1-N2-C4-C5 -179°; C6-C7-C8-C9 -138°; C8-C9-C10-C11 -114°; C9-C10-C11-C12 -115°", "delta_e_kcal_per_mol": 0.19}
{"conformer": "3", "shape": "O1-N2-C4-C5 178°; C6-C7-C8-C9 -138°; C8-C9-C10-C11 -108°; C9-C10-C11-C12 123°", "delta_e_kcal_per_mol": 0.73}

## O=[N+]([O-])c1ccc(C/C=C/C(F)F)cc1

{"conformer": "1", "shape": "O1-N2-C4-C5 1°; C6-C7-C8-C9 -89°; C7-C8-C9-C10 0°; C9-C10-C11-F12 -122°", "delta_e_kcal_per_mol": 0.00}
{"conformer": "2", "shape": "O1-N2-C4-C5 -179°; C6-C7-C8-C9 -102°; C7-C8-C9-C10 -120°; C9-C10-C11-F12 -121°", "delta_e_kcal_per_mol": 0.24}
{"conformer": "3", "shape": "O1-N2-C4-C5 179°; C6-C7-C8-C9 -93°; C7-C8-C9-C10 0°; C9-C10-C11-F12 5°", "delta_e_kcal_per_mol": 0.46}
{"conformer": "4", "shape": "O1-N2-C4-C5 0°; C6-C7-C8-C9 52°; C7-C8-C9-C10 -119°; C9-C10-C11-F12 -125°", "delta_e_kcal_per_mol": 0.78}
{"conformer": "5", "shape": "O1-N2-C4-C5 179°; C6-C7-C8-C9 94°; C7-C8-C9-C10 -119°; C9-C10-C11-F12 125°", "delta_e_kcal_per_mol": 1.05}